Conformers (calculated, isolated molecules, atoms numbered as in the SMILES, hydrogens last, ±0.004 eV)

CSCc1ccccc1

conformer	shape	ΔE (eV)
1	C1-S2-C3-C4 60°; S2-C3-C4-C5 69°	0.000
2	C1-S2-C3-C4 -180°; S2-C3-C4-C5 89°	0.048

C[Si](C)(C)[C@@H](B(O)O)c1ccccc1

conformer	shape	ΔE (eV)
1	C1-Si2-C5-B6 74°; Si2-C5-B6-O7 -58°; C5-B6-O7-H25 -179°; C5-B6-O8-H26 3°; Si2-C5-C9-C10 -68°	0.000
2	C1-Si2-C5-B6 -51°; Si2-C5-B6-O7 -57°; C5-B6-O7-H25 -179°; C5-B6-O8-H26 2°; Si2-C5-C9-C10 109°	0.000
3	C1-Si2-C5-B6 49°; Si2-C5-B6-O7 -99°; C5-B6-O7-H25 -5°; C5-B6-O8-H26 -180°; Si2-C5-C9-C10 97°	0.084
4	C1-Si2-C5-B6 47°; Si2-C5-B6-O7 81°; C5-B6-O7-H25 179°; C5-B6-O8-H26 175°; Si2-C5-C9-C10 -79°	0.196

C[Si](C)(C)[C@@H](S)c1ccccc1

conformer	shape	ΔE (eV)
1	C1-Si2-C5-S6 -60°; Si2-C5-S6-H23 -177°; Si2-C5-C7-C8 97°	0.000
2	C1-Si2-C5-S6 179°; Si2-C5-S6-H23 44°; Si2-C5-C7-C8 91°	0.024

C[Si](C)(C)[C@@H](c1ccccc1)C(F)F

conformer	shape	ΔE (eV)
1	C1-Si2-C5-C6 66°; Si2-C5-C6-C7 83°; Si2-C5-C12-F13 72°	0.000
2	C1-Si2-C5-C6 38°; Si2-C5-C6-C7 70°; Si2-C5-C12-F13 49°	0.032

C[Si](C)(C)[C@@H](c1ccccc1)C1CC1

conformer	shape	ΔE (eV)
1	C1-Si2-C5-C6 174°; Si2-C5-C6-C7 88°; Si2-C5-C12-C13 160°	0.000
2	C1-Si2-C5-C6 162°; Si2-C5-C6-C7 -127°; Si2-C5-C12-C13 -168°	0.098
3	C1-Si2-C5-C6 -53°; Si2-C5-C6-C7 -90°; Si2-C5-C12-C13 56°	0.116

C[Si](C)(C)[C@@H](c1ccccc1)S(C)(=O)=O

conformer	shape	ΔE (eV)
1	C1-Si2-C5-C6 55°; Si2-C5-C6-C7 72°; Si2-C5-S12-C13 -178°	0.000
2	C1-Si2-C5-C6 36°; Si2-C5-C6-C7 -141°; Si2-C5-S12-C13 -85°	0.130
3	C1-Si2-C5-C6 65°; Si2-C5-C6-C7 77°; Si2-C5-S12-C13 83°	0.163
4	C1-Si2-C5-C6 -86°; Si2-C5-C6-C7 66°; Si2-C5-S12-C13 57°	0.214